Conformers, computed (isolated molecules, atoms numbered as in the SMILES, hydrogens last, ±0.1 kcal/mol)

C[C@@H]1[C@@H](CCC[C@H]2C[C@@H](N)CCC[C@@H]3CCC[C@@H]32)[C@H]1NN

conformer	shape	relative energy (kcal/mol)
1	C2-C3-C4-C5 155°; C3-C4-C5-C6 -176°; C4-C5-C6-C7 -175°; C5-C6-C7-C8 72°; C8-C9-N10-H37 -177°	0.00
2	C2-C3-C4-C5 165°; C3-C4-C5-C6 64°; C4-C5-C6-C7 174°; C5-C6-C7-C8 -65°; C8-C9-N10-H37 61°	1.02
3	C2-C3-C4-C5 -75°; C3-C4-C5-C6 -61°; C4-C5-C6-C7 -169°; C5-C6-C7-C8 156°; C8-C9-N10-H37 -176°	1.11
4	C2-C3-C4-C5 166°; C3-C4-C5-C6 -68°; C4-C5-C6-C7 180°; C5-C6-C7-C8 -63°; C8-C9-N10-H37 68°	2.60
5	C2-C3-C4-C5 156°; C3-C4-C5-C6 101°; C4-C5-C6-C7 -65°; C5-C6-C7-C8 -52°; C8-C9-N10-H37 -177°	5.09

C[C@@H]1[C@@H](CCC[C@H]2C[C@H](N)CCC[C@@H]3CCC[C@H]32)[C@H]1NN

conformer	shape	relative energy (kcal/mol)
1	C2-C3-C4-C5 -80°; C3-C4-C5-C6 180°; C4-C5-C6-C7 -180°; C5-C6-C7-C8 65°; C8-C9-N10-H37 48°	0.00
2	C2-C3-C4-C5 143°; C3-C4-C5-C6 51°; C4-C5-C6-C7 178°; C5-C6-C7-C8 57°; C8-C9-N10-H37 177°	1.64
3	C2-C3-C4-C5 -85°; C3-C4-C5-C6 178°; C4-C5-C6-C7 -177°; C5-C6-C7-C8 173°; C8-C9-N10-H37 -64°	1.85
4	C2-C3-C4-C5 -77°; C3-C4-C5-C6 178°; C4-C5-C6-C7 70°; C5-C6-C7-C8 73°; C8-C9-N10-H37 -66°	2.58
5	C2-C3-C4-C5 -83°; C3-C4-C5-C6 -179°; C4-C5-C6-C7 172°; C5-C6-C7-C8 63°; C8-C9-N10-H37 167°	2.76